Computed proton affinities of COC1CCNS1 (isolated molecules, 298.15 K, ±0.4 kcal/mol)

ion formed,atom,proton affinity (kcal/mol)
COC1CC[NH2+]S1,N,217.6
COC1CCN[SH+]1,S,203.7